Conformers (calculated, isolated molecules, atoms numbered as in the SMILES, hydrogens last, machine-learned potential, ±0.1 kcal/mol)

C#Cc1cc(C2CC2)nc(C(C)C)n1:

conformer	shape	relative energy (kcal/mol)
1	C4-C5-C6-C7 147°; N9-C10-C11-C12 -47°	0.00
2	C4-C5-C6-C7 -35°; N9-C10-C11-C12 118°	1.78

CC(=O)c1ccc(S(C)(=O)=O)nc1COc1ncco1:

conformer	shape	relative energy (kcal/mol)
1	C1-C2-C4-C5 8°; C6-C7-S8-C9 -141°; N12-C13-C14-O15 -4°; C13-C14-O15-C16 -71°; C14-O15-C16-N17 -8°	0.00
2	C1-C2-C4-C5 -7°; C6-C7-S8-C9 -146°; N12-C13-C14-O15 0°; C13-C14-O15-C16 72°; C14-O15-C16-N17 15°	0.69
3	C1-C2-C4-C5 40°; C6-C7-S8-C9 -134°; N12-C13-C14-O15 -63°; C13-C14-O15-C16 -74°; C14-O15-C16-N17 1°	0.91
4	C1-C2-C4-C5 55°; C6-C7-S8-C9 -130°; N12-C13-C14-O15 -131°; C13-C14-O15-C16 72°; C14-O15-C16-N17 3°	2.21
5	C1-C2-C4-C5 -56°; C6-C7-S8-C9 -134°; N12-C13-C14-O15 129°; C13-C14-O15-C16 166°; C14-O15-C16-N17 6°	2.34

SC[P@H]Br:

conformer	shape	relative energy (kcal/mol)
1	H5-S1-C2-P3 66°; S1-C2-P3-Br4 169°	0.00
2	H5-S1-C2-P3 -54°; S1-C2-P3-Br4 58°	0.79
3	H5-S1-C2-P3 62°; S1-C2-P3-Br4 -75°	0.98
4	H5-S1-C2-P3 -57°; S1-C2-P3-Br4 -76°	2.05
5	H5-S1-C2-P3 178°; S1-C2-P3-Br4 170°	2.96

C=C(C)c1cc(-c2ccc(Cl)cc2)no1:

conformer	shape	relative energy (kcal/mol)
1	C1-C2-C4-C5 180°; C5-C6-C7-C8 0°	0.00
2	C1-C2-C4-C5 0°; C5-C6-C7-C8 1°	0.98